Conformers of O=C(O)[C@@H](NC1CCC1)[N+](=O)[O-], calculated (gas phase, atoms numbered as in the SMILES, hydrogens last, machine-learned potential, ±0.4 kJ/mol):

{"conformer": "1", "shape": "O1-C2-O3-H13 -2°; O1-C2-C4-N5 -10°; C2-C4-N5-C6 175°; C4-N5-C6-C7 -80°; C2-C4-N10-O11 -63°", "relative_energy_kj_per_mol": 0.00}
{"conformer": "2", "shape": "O1-C2-O3-H13 -2°; O1-C2-C4-N5 -13°; C2-C4-N5-C6 174°; C4-N5-C6-C7 167°; C2-C4-N10-O11 -73°", "relative_energy_kj_per_mol": 1.96}
{"conformer": "3", "shape": "O1-C2-O3-H13 175°; O1-C2-C4-N5 -152°; C2-C4-N5-C6 -168°; C4-N5-C6-C7 171°; C2-C4-N10-O11 96°; hydrogen bond O3-H···N5 2.03 Å", "relative_energy_kj_per_mol": 6.05}
{"conformer": "4", "shape": "O1-C2-O3-H13 1°; O1-C2-C4-N5 157°; C2-C4-N5-C6 -178°; C4-N5-C6-C7 -77°; C2-C4-N10-O11 111°", "relative_energy_kj_per_mol": 6.06}
{"conformer": "5", "shape": "O1-C2-O3-H13 174°; O1-C2-C4-N5 -153°; C2-C4-N5-C6 -161°; C4-N5-C6-C7 68°; C2-C4-N10-O11 -87°; hydrogen bond O3-H···N5 2.01 Å", "relative_energy_kj_per_mol": 8.33}